## Conformers (computed, gas phase, atoms numbered as in the SMILES, hydrogens last, ±0.1 kcal/mol)

### ONc1ccccc1CC[C@@H]1SCC[C@@H]2CCC[C@H]21

conformer  shape                                                                                                                                                                 relative energy (kcal/mol)
1          H20-O1-N2-C3 -122°; O1-N2-C3-C4 25°; C7-C8-C9-C10 -78°; C8-C9-C10-C11 -62°; C9-C10-C11-S12 -69°; C10 on C11 equatorial; C16 on C15 equatorial; C18 on C19 equatorial  0.00
2          H20-O1-N2-C3 122°; O1-N2-C3-C4 -23°; C7-C8-C9-C10 73°; C8-C9-C10-C11 69°; C9-C10-C11-S12 56°; C10 on C11 equatorial; C16 on C15 equatorial; C18 on C19 equatorial     0.69
3          H20-O1-N2-C3 121°; O1-N2-C3-C4 -23°; C7-C8-C9-C10 98°; C8-C9-C10-C11 -60°; C9-C10-C11-S12 -64°; C10 on C11 equatorial; C16 on C15 equatorial; C18 on C19 equatorial   2.40
4          H20-O1-N2-C3 122°; O1-N2-C3-C4 -22°; C7-C8-C9-C10 -4°; C8-C9-C10-C11 -175°; C9-C10-C11-S12 -62°; C10 on C11 equatorial; C16 on C15 equatorial; C18 on C19 equatorial  3.83

### ONc1ccccc1CC[C@@H]1SCC[C@H]2CCC[C@@H]21

conformer  shape                                                                                                                                                              relative energy (kcal/mol)
1          H20-O1-N2-C3 125°; O1-N2-C3-C4 -31°; C7-C8-C9-C10 -84°; C8-C9-C10-C11 -67°; C9-C10-C11-S12 -66°; C10 on C11 axial; C16 on C15 equatorial; C18 on C19 equatorial    0.00
2          H20-O1-N2-C3 -122°; O1-N2-C3-C4 28°; C7-C8-C9-C10 105°; C8-C9-C10-C11 -64°; C9-C10-C11-S12 -68°; C10 on C11 axial; C16 on C15 equatorial; C18 on C19 equatorial    0.15
3          H20-O1-N2-C3 120°; O1-N2-C3-C4 -23°; C7-C8-C9-C10 98°; C8-C9-C10-C11 -65°; C9-C10-C11-S12 -66°; C10 on C11 axial; C16 on C15 equatorial; C18 on C19 equatorial     0.59
4          H20-O1-N2-C3 122°; O1-N2-C3-C4 -25°; C7-C8-C9-C10 -101°; C8-C9-C10-C11 -179°; C9-C10-C11-S12 -64°; C10 on C11 axial; C16 on C15 equatorial; C18 on C19 equatorial  0.89
5          H20-O1-N2-C3 122°; O1-N2-C3-C4 -20°; C7-C8-C9-C10 95°; C8-C9-C10-C11 179°; C9-C10-C11-S12 -132°; C10 on C11 axial; C16 on C15 equatorial; C18 on C19 equatorial    2.60

### ONc1ccccc1CC[C@@H]1SCC[C@H]2CCC[C@H]21

conformer  shape                                                                                                                                                            relative energy (kcal/mol)
1          H20-O1-N2-C3 -124°; O1-N2-C3-C4 26°; C7-C8-C9-C10 104°; C8-C9-C10-C11 167°; C9-C10-C11-S12 -76°; C10 on C11 equatorial; C16 on C15 axial; C18 on C19 equatorial  0.00
2          H20-O1-N2-C3 121°; O1-N2-C3-C4 124°; C7-C8-C9-C10 112°; C8-C9-C10-C11 169°; C9-C10-C11-S12 -57°                                                                  0.52
3          H20-O1-N2-C3 122°; O1-N2-C3-C4 -21°; C7-C8-C9-C10 -5°; C8-C9-C10-C11 -178°; C9-C10-C11-S12 -68°; C10 on C11 equatorial; C16 on C15 axial; C18 on C19 equatorial  1.17
4          H20-O1-N2-C3 123°; O1-N2-C3-C4 -21°; C7-C8-C9-C10 72°; C8-C9-C10-C11 71°; C9-C10-C11-S12 55°                                                                     1.17
5          H20-O1-N2-C3 121°; O1-N2-C3-C4 -20°; C7-C8-C9-C10 71°; C8-C9-C10-C11 69°; C9-C10-C11-S12 54°                                                                     1.20

### ONc1ccccc1CSc1ccccc1

conformer  shape                                                                                           relative energy (kcal/mol)
1          H17-O1-N2-C3 123°; O1-N2-C3-C4 -15°; C7-C8-C9-S10 109°; C8-C9-S10-C11 -55°; C9-S10-C11-C12 88°  0.00
2          H17-O1-N2-C3 122°; O1-N2-C3-C4 -17°; C7-C8-C9-S10 109°; C8-C9-S10-C11 -52°; C9-S10-C11-C12 92°  0.01
3          H17-O1-N2-C3 120°; O1-N2-C3-C4 -11°; C7-C8-C9-S10 80°; C8-C9-S10-C11 60°; C9-S10-C11-C12 94°    1.27
4          H17-O1-N2-C3 122°; O1-N2-C3-C4 -16°; C7-C8-C9-S10 106°; C8-C9-S10-C11 165°; C9-S10-C11-C12 26°  1.76
5          H17-O1-N2-C3 -57°; O1-N2-C3-C4 -15°; C7-C8-C9-S10 107°; C8-C9-S10-C11 -58°; C9-S10-C11-C12 88°  2.61

### ONc1ccccc1CSc1cncc2nn[nH]c12

conformer  shape                                                                                            relative energy (kcal/mol)
1          H20-O1-N2-C3 112°; O1-N2-C3-C4 141°; C7-C8-C9-S10 119°; C8-C9-S10-C11 -49°; C9-S10-C11-C12 -92°  0.00
2          H20-O1-N2-C3 126°; O1-N2-C3-C4 -42°; C7-C8-C9-S10 -111°; C8-C9-S10-C11 42°; C9-S10-C11-C12 93°   0.57
3          H20-O1-N2-C3 116°; O1-N2-C3-C4 -5°; C7-C8-C9-S10 113°; C8-C9-S10-C11 151°; C9-S10-C11-C12 123°   1.14
4          H20-O1-N2-C3 122°; O1-N2-C3-C4 -14°; C7-C8-C9-S10 108°; C8-C9-S10-C11 -54°; C9-S10-C11-C12 88°   1.96

### ONc1ccccc1O

conformer  shape                                                                                     relative energy (kcal/mol)
1          H10-O1-N2-C3 124°; O1-N2-C3-C4 -30°; C7-C8-O9-H16 3°                                      0.00
2          H10-O1-N2-C3 -147°; O1-N2-C3-C4 -132°; C7-C8-O9-H16 160°; hydrogen bond O9-H···O1 1.93 Å  0.05
3          H10-O1-N2-C3 -49°; O1-N2-C3-C4 125°; C7-C8-O9-H16 -169°; hydrogen bond O9-H···O1 2.02 Å   0.26
4          H10-O1-N2-C3 53°; O1-N2-C3-C4 30°; C7-C8-O9-H16 -1°                                       2.32
5          H10-O1-N2-C3 55°; O1-N2-C3-C4 7°; C7-C8-O9-H16 151°                                       3.29

16
ONc1ccccc1O conformer 1, 0.00 kcal/mol
O -2.702 -0.200 1.179
N -2.003 -0.489 -0.027
C -0.658 -0.074 0.051
C -0.238 1.009 0.810
C 1.094 1.415 0.777
C 2.012 0.740 -0.014
C 1.597 -0.352 -0.773
C 0.275 -0.755 -0.738
O -0.207 -1.825 -1.447
H -3.440 0.331 0.873
H -2.050 -1.492 -0.152
H -0.957 1.518 1.433
H 1.408 2.258 1.374
H 3.046 1.052 -0.044
H 2.303 -0.894 -1.391
H 0.520 -2.243 -1.912

16
ONc1ccccc1O conformer 2, 0.05 kcal/mol
O 1.120 1.578 1.967
N 0.580 0.231 1.898
C 0.044 -0.007 0.604
C -1.222 -0.570 0.482
C -1.708 -0.969 -0.757
C -0.928 -0.774 -1.890
C 0.324 -0.181 -1.783
C 0.819 0.200 -0.543
O 2.058 0.753 -0.485
H 1.858 1.465 2.573
H -0.189 0.238 2.559
H -1.823 -0.709 1.373
H -2.689 -1.413 -0.833
H -1.297 -1.069 -2.862
H 0.940 -0.006 -2.653
H 2.113 1.233 0.350

16
ONc1ccccc1O conformer 3, 0.26 kcal/mol
O -1.526 -0.004 -2.354
N -0.970 -1.022 -1.504
C -0.321 -0.452 -0.380
C -0.656 -0.819 0.919
C 0.074 -0.336 1.999
C 1.127 0.542 1.773
C 1.456 0.932 0.480
C 0.744 0.433 -0.603
O 1.110 0.807 -1.851
H -2.017 0.595 -1.776
H -1.745 -1.604 -1.210
H -1.484 -1.498 1.077
H -0.187 -0.635 3.003
H 1.695 0.931 2.606
H 2.272 1.613 0.289
H 0.426 0.519 -2.467

16
ONc1ccccc1O conformer 4, 2.32 kcal/mol
O -0.793 -2.732 -0.996
N -0.062 -2.117 0.044
C -0.151 -0.717 0.037
C -1.269 -0.037 -0.433
C -1.328 1.353 -0.361
C -0.273 2.071 0.182
C 0.851 1.395 0.655
C 0.911 0.015 0.582
O 1.985 -0.718 1.012
H -0.503 -2.311 -1.818
H 0.899 -2.432 0.004
H -2.090 -0.607 -0.841
H -2.204 1.868 -0.729
H -0.313 3.148 0.240
H 1.685 1.943 1.075
H 2.657 -0.121 1.348